Computed reaction enthalpies from bond strengths (gas phase, 298.15 K, bond dissociation enthalpies in kcal/mol, ±0.6 kcal/mol)

C=Cc1nc2ccc(N)cc2[nH]1 + hydrogen chloride, Cl → Nc1ccc2nc(Cl)[nH]c2c1 + ethylene, C=C: ΔH 15.9 kcal/mol
  broken: C-C in C=Cc1nc2ccc(N)cc2[nH]1 122.2, Cl-H in hydrogen chloride, Cl 103.0
  formed: C-Cl in Nc1ccc2nc(Cl)[nH]c2c1 98.8, C-H in ethylene, C=C 110.5

C=Cc1nc2ccc(OC(C)=O)cc2[nH]1 + chloromethane, CCl → methane, C + C=Cc1nc2ccc(OC(=O)CCl)cc2[nH]1: ΔH 1.2 kcal/mol
  broken: H-C in C=Cc1nc2ccc(OC(C)=O)cc2[nH]1 98.4, C-Cl in chloromethane, CCl 83.6
  formed: H-C in methane, C 104.7, C-Cl in C=Cc1nc2ccc(OC(=O)CCl)cc2[nH]1 76.1